**Calculated bond lengths and angles (gas phase, atoms numbered as in the SMILES, hydrogens last)**

CC(=O)[C@H]1c2nccnc2CC[C@H]1CS[C@H]1CCCCN1

| bond | length (Å) |
| --- | --- |
| C1-C2 | 1.507 |
| C2=O3 | 1.212 |
| C2-C4 | 1.529 |
| C4-C5 | 1.509 |
| C5:N6 | 1.337 |
| N6:C7 | 1.331 |
| C7:C8 | 1.388 |
| C8:N9 | 1.331 |
| N9:C10 | 1.337 |
| C10-C11 | 1.501 |
| C11-C12 | 1.522 |
| C12-C13 | 1.528 |
| C13-C14 | 1.529 |
| C14-S15 | 1.811 |
| S15-C16 | 1.807 |
| C16-C17 | 1.526 |
| C17-C18 | 1.527 |
| C18-C19 | 1.525 |
| C19-C20 | 1.525 |
| C20-N21 | 1.464 |
| C13-C4 | 1.545 |
| N21-C16 | 1.458 |
| C10:C5 | 1.404 |

| angle | value (degrees) |
| --- | --- |
| C1-C2-O3 | 121.1 |
| C1-C2-C4 | 120.3 |
| O3-C2-C4 | 118.5 |
| C2-C4-C5 | 114.8 |
| C2-C4-C13 | 109.8 |
| C5-C4-C13 | 112.7 |
| C4-C5-N6 | 116.4 |
| C4-C5-C10 | 122.2 |
| N6-C5-C10 | 121.2 |
| C5-N6-C7 | 117.1 |
| N6-C7-C8 | 121.6 |
| C7-C8-N9 | 121.8 |
| C8-N9-C10 | 117.0 |
| N9-C10-C11 | 117.2 |

CC(=O)[C@H]1c2nccnc2CC[C@H]1CS[C@@H]1CCCCN1

| bond | length (Å) |
| --- | --- |
| C1-C2 | 1.502 |
| C2=O3 | 1.211 |
| C2-C4 | 1.536 |
| C4-C5 | 1.513 |
| C5:N6 | 1.336 |
| N6:C7 | 1.331 |
| C7:C8 | 1.388 |
| C8:N9 | 1.331 |
| N9:C10 | 1.337 |
| C10-C11 | 1.502 |
| C11-C12 | 1.521 |
| C12-C13 | 1.524 |
| C13-C14 | 1.527 |
| C14-S15 | 1.809 |
| S15-C16 | 1.822 |
| C16-C17 | 1.531 |
| C17-C18 | 1.526 |
| C18-C19 | 1.525 |
| C19-C20 | 1.524 |
| C20-N21 | 1.463 |
| C13-C4 | 1.536 |
| N21-C16 | 1.458 |
| C10:C5 | 1.403 |

| angle | value (degrees) |
| --- | --- |
| C1-C2-O3 | 122.3 |
| C1-C2-C4 | 115.9 |
| O3-C2-C4 | 121.8 |
| C2-C4-C5 | 107.3 |
| C2-C4-C13 | 114.3 |
| C5-C4-C13 | 112.1 |
| C4-C5-N6 | 116.4 |
| C4-C5-C10 | 122.0 |
| N6-C5-C10 | 121.6 |
| C5-N6-C7 | 117.0 |
| N6-C7-C8 | 121.6 |
| C7-C8-N9 | 121.9 |
| C8-N9-C10 | 117.2 |
| N9-C10-C11 | 117.1 |